**Conformers of NCC(=O)/C=C/[C@@H](O)C1CC1, calculated (gas phase, atoms numbered as in the SMILES, hydrogens last, ±0.4 kJ/mol)**

conformer,shape,relative energy (kJ/mol)
1,H12-N1-C2-C3 -57°; N1-C2-C3-O4 -1°; C2-C3-C5-C6 179°; C5-C6-C7-O8 -4°; C6-C7-O8-H19 169°,0.00
2,H12-N1-C2-C3 -142°; N1-C2-C3-O4 10°; C2-C3-C5-C6 -180°; C5-C6-C7-O8 -4°; C6-C7-O8-H19 168°,2.40
3,H12-N1-C2-C3 138°; N1-C2-C3-O4 -9°; C2-C3-C5-C6 179°; C5-C6-C7-O8 -3°; C6-C7-O8-H19 169°; hydrogen bond N1-H···O4 2.17 Å,2.54
4,H12-N1-C2-C3 -58°; N1-C2-C3-O4 -1°; C2-C3-C5-C6 174°; C5-C6-C7-O8 -9°; C6-C7-O8-H19 -65°,6.39
5,H12-N1-C2-C3 -57°; N1-C2-C3-O4 1°; C2-C3-C5-C6 -177°; C5-C6-C7-O8 123°; C6-C7-O8-H19 -52°,6.85